Calculated geometry (isolated molecules, Å, at the energy minimum):

38
C15H20N2O
C 1.51 1.19 0.10
C -2.69 -0.82 0.36
H -3.32 1.27 0.15
H -3.40 -0.88 1.18
C -0.68 -2.19 1.40
H 1.22 -3.20 1.52
H -0.68 -1.02 -1.20
H 0.19 -1.66 3.41
H 2.28 3.08 -0.36
C -0.72 -1.57 2.82
H -1.18 1.30 -1.72
C 2.69 2.91 -3.09
C -0.51 -0.30 -0.39
N 1.33 1.17 -2.95
C -2.79 0.51 -0.43
H -1.56 -1.94 3.41
C 1.92 2.14 -0.76
C 1.97 2.05 -2.21
H 2.60 -1.46 0.52
C -1.24 -0.86 0.82
H 3.32 3.75 -2.86
H 0.65 -2.93 -0.12
H -1.32 -3.06 1.26
H -2.88 -1.67 -0.31
H -1.88 0.35 2.60
C 1.03 -0.18 -0.24
C -1.01 -0.18 2.20
C 1.57 -1.20 0.78
H -3.35 0.38 -1.35
H 1.62 -0.74 1.77
H -0.16 0.50 2.23
C -1.33 0.95 -0.71
H -1.05 1.76 -0.03
C 0.72 -2.47 0.87
H 1.44 -0.43 -1.22
N 2.49 2.54 -4.32
H 1.56 1.45 1.15
O 1.65 1.46 -4.25
SMILES: C(=C/[C@H]1CC[C@H]2CC[C@]23CCC[C@@H]13)/c1cnon1